Relaxed molecules: calculated positions (Å); atoms in the order of the SMILES, hydrogens last

**C/C=N/C(=O)CCC(=O)O**

19
C/C=N/C(=O)CCC(=O)O
C -1.029 1.400 -3.067
C -0.728 1.103 -1.641
N 0.463 1.093 -1.195
C 0.637 0.848 0.175
O 0.242 1.603 1.033
C 1.448 -0.390 0.481
C 1.073 -0.955 1.834
C -0.364 -1.398 1.846
O -1.119 -1.330 0.909
O -0.729 -1.897 3.039
H -0.114 1.621 -3.611
H -1.534 0.552 -3.529
H -1.709 2.250 -3.130
H -1.567 0.885 -0.978
H 1.300 -1.119 -0.313
H 2.501 -0.103 0.468
H 1.695 -1.810 2.101
H 1.195 -0.209 2.619
H -1.659 -2.142 2.960

Double bonds: C2=N3, C4=O5, C8=O9

C2=N3 E: C1 and C4 on opposite sides

**O=[N+]([O-])[C@@H](O)S**

9
O=[N+]([O-])[C@@H](O)S
O 1.464 0.791 0.898
N 0.398 0.204 0.957
O -0.050 -0.393 1.916
C -0.442 0.176 -0.317
O -0.104 1.222 -1.122
S -0.140 -1.413 -1.142
H -1.471 0.271 0.011
H 0.859 1.304 -1.104
H -0.514 -2.161 -0.096

Double bond: O1=N2

C4 [C@@H]: H7, O5, S6 clockwise seen from N2

**O=C(/C=C\c1ccco1)OCC(F)F**

22
O=C(/C=C\c1ccco1)OCC(F)F
O 0.130 -1.011 -0.251
C -0.829 -0.654 0.394
C -1.369 0.700 0.520
C -0.883 1.824 -0.043
C 0.243 2.075 -0.901
C 1.244 1.368 -1.511
C 2.028 2.312 -2.230
C 1.456 3.526 -2.012
O 0.376 3.409 -1.212
O -1.569 -1.515 1.132
C -1.159 -2.877 1.068
C 0.019 -3.131 1.977
F 0.339 -4.447 1.883
F -0.329 -2.885 3.264
H -2.247 0.782 1.144
H -1.427 2.733 0.183
H 1.382 0.307 -1.443
H 2.898 2.116 -2.830
H 1.694 4.519 -2.343
H -2.002 -3.465 1.416
H -0.889 -3.152 0.052
H 0.897 -2.537 1.737

Double bonds: O1=C2, C3=C4
Aromatic bonds: C5:C6, C5:O9, C6:C7, C7:C8, C8:O9

C3=C4 Z: C2 and C5 on the same side

**O=CC(=O)C(=O)c1ccncc1**

17
O=CC(=O)C(=O)c1ccncc1
O 0.991 -3.163 -1.347
C -0.197 -3.017 -1.453
C -0.872 -1.696 -1.110
O -2.042 -1.668 -0.814
C -0.018 -0.434 -1.225
O 0.487 -0.237 -2.308
C 0.099 0.498 -0.079
C 0.865 1.652 -0.227
C 0.986 2.507 0.858
N 0.407 2.286 2.044
C -0.323 1.177 2.172
C -0.509 0.253 1.148
H -0.892 -3.828 -1.719
H 1.351 1.862 -1.168
H 1.573 3.411 0.779
H -0.783 1.018 3.138
H -1.123 -0.620 1.313

Double bonds: O1=C2, C3=O4, C5=O6
Aromatic bonds: C7:C8, C7:C12, C8:C9, C9:N10, N10:C11, C11:C12

**O=C(O)/C=C/C(=O)C[SiH3]**

17
O=C(O)/C=C/C(=O)C[SiH3]
O -2.833 1.532 -0.739
C -2.380 1.684 0.367
O -2.867 2.581 1.245
C -1.241 0.934 0.941
C -0.610 0.010 0.213
C 0.547 -0.751 0.773
O 0.956 -0.539 1.896
C 1.192 -1.747 -0.141
Si 2.397 -0.902 -1.324
H -3.596 3.031 0.799
H -0.928 1.153 1.952
H -0.939 -0.192 -0.799
H 1.747 -2.471 0.455
H 0.442 -2.264 -0.741
H 2.968 -1.918 -2.227
H 3.467 -0.253 -0.549
H 1.677 0.112 -2.118

Double bonds: O1=C2, C4=C5, C6=O7

C4=C5 E: C2 and C6 on opposite sides

**CS[C@@H]1CC[C@H]1C(C)(C)C**

28
CS[C@@H]1CC[C@H]1C(C)(C)C
C 3.514 -0.757 -1.336
S 2.413 0.530 -0.724
C 0.888 -0.416 -0.694
C 0.256 -0.880 -2.025
C -1.126 -0.546 -1.422
C -0.411 0.373 -0.404
C -0.946 0.545 1.016
C -1.041 -0.782 1.765
C -2.339 1.165 0.919
C -0.022 1.485 1.788
H 4.508 -0.324 -1.417
H 3.197 -1.100 -2.319
H 3.549 -1.597 -0.645
H 0.996 -1.257 -0.008
H 0.518 -0.194 -2.830
H 0.442 -1.905 -2.340
H -1.865 -0.090 -2.077
H -1.567 -1.416 -0.938
H -0.307 1.367 -0.854
H -0.059 -1.234 1.909
H -1.473 -0.617 2.753
H -1.677 -1.498 1.243
H -2.749 1.349 1.913
H -2.304 2.118 0.387
H -3.027 0.506 0.387
H -0.398 1.646 2.799
H 0.986 1.076 1.858
H 0.045 2.456 1.293